Isomers (computed, gas phase, 298.15 K):

C12H22N2 (±1 kJ/mol)

| isomer | relative enthalpy (kJ/mol) |
| --- | --- |
| C1CC[C@H]2NC[C@H]3CCNC[C@H]3[C@@H]2C1 | 0 |
| C1CC[C@H]2NC[C@@H]3CCNC[C@H]3[C@H]2C1 | 27 |
| C1CC[C@H]2NC[C@H]3CCNC[C@@H]3[C@H]2C1 | 35 |
| C1CC[C@H]2NC[C@H]3CCNC[C@@H]3[C@@H]2C1 | 49 |

C12H18O2 (±3 kJ/mol)

| isomer | relative enthalpy (kJ/mol) |
| --- | --- |
| Cc1ccc(C[C@H](CO)CCO)cc1 | 0 |
| OCC[C@@H]1CC[C@@H](c2ccco2)CC1 | 39 |
| COCC[C@H](CO)Cc1ccccc1 | 49 |
| CCOc1cccc([C@H](C)COC)c1 | 64 |

C13H13NO2 (±3 kJ/mol)

| isomer | relative enthalpy (kJ/mol) |
| --- | --- |
| Cc1ccc(-c2ccc(CC(=O)O)[nH]2)cc1 | 0 |
| NC(=O)[C@@H]1C=C[C@H](Oc2ccccc2)C=C1 | 141 |
| COCc1ncccc1Oc1ccccc1 | 187 |
| C=CO[C@H](/C=C/c1ccc(C#N)cc1)OC | 271 |

C9H21N2P (±0.9 kJ/mol)

| isomer | relative enthalpy (kJ/mol) |
| --- | --- |
| CP(C)[C@H]1CCNC[C@@H](CN)C1 | 0 |
| CP(C)[C@H]1CCNC[C@H](CN)C1 | 1 |

C14H24N2O5S2 (±1.4 kJ/mol)

| isomer | relative enthalpy (kJ/mol) |
| --- | --- |
| CCOCN(C)[C@H](C(C)=O)[C@@](C)(OC)c1scnc1S(C)(=O)=O | 0 |
| CCOCN(C)[C@H](C(C)=O)[C@](C)(OC)c1scnc1S(C)(=O)=O | 10 |

C12H16O (±2 kJ/mol)

| isomer | relative enthalpy (kJ/mol) |
| --- | --- |
| CC[C@H](O)/C=C/c1ccc(C)cc1 | 0 |
| CCC/C=C/c1ccc(OC)cc1 | 46 |
| CC/C=C/Cc1ccc(OC)cc1 | 57 |

C18H17NO3 (±4 kJ/mol)

| isomer | relative enthalpy (kJ/mol) |
| --- | --- |
| O=C(O)c1ccc2c(c1)CCC[C@H]2NC(=O)c1ccccc1 | 0 |
| O=C(O)c1cccc2c1C[C@H](C(=O)Nc1ccccc1)CC2 | 14 |
| COC(=O)c1cccc(C(=O)Nc2cccc3c2CCC3)c1 | 55 |
| CC(=O)c1c(C(=O)CCC(=O)c2ccccc2)ccnc1C | 152 |
| Cc1cc(C)c(C(=O)O/C=C\c2ccccc2)cc1/C=N/O | 298 |
| COc1ccc(COc2ccccc2)cc1Oc1ccc[nH]1 | 312 |

C5H7NOS (±0.8 kJ/mol)

| isomer | relative enthalpy (kJ/mol) |
| --- | --- |
| C=C/C=C(\S)C(N)=O | 0 |
| C=C/C=C(/S)C(N)=O | 8 |